Bonds broken and formed (computed, gas phase, 298.15 K, bond dissociation enthalpies in kcal/mol, ±0.5 kcal/mol)

CCS(=O)(=O)NC + chlorine (ClCl) → CNS(=O)(=O)CCl + chloromethane (CCl): ΔH -15.5 kcal/mol
  broken: C-C in CCS(=O)(=O)NC 93.1, Cl-Cl in chlorine (ClCl) 57.8
  formed: C-Cl in CNS(=O)(=O)CCl 82.8, C-Cl in chloromethane (CCl) 83.6

CCC(=O)N(C)CC(N)=O + water (O) → CCC(=O)N(C)CC(=O)O + ammonia (N): ΔH 3.3 kcal/mol
  broken: C-N in CCC(=O)N(C)CC(N)=O 101.0, O-H in water (O) 118.6
  formed: C-O in CCC(=O)N(C)CC(=O)O 109.1, N-H in ammonia (N) 107.2

NC(=O)c1cccc(NC(=O)CBr)c1 + ammonia (N) → NBr + CC(=O)Nc1cccc(C(N)=O)c1: ΔH 22.8 kcal/mol
  broken: Br-C in NC(=O)c1cccc(NC(=O)CBr)c1 65.6, N-H in ammonia (N) 107.2
  formed: Br-N in NBr 52.1, C-H in CC(=O)Nc1cccc(C(N)=O)c1 97.9

ClC1CCCC(Br)O1 + ammonia (N) → NC1CCCC(Cl)O1 + hydrogen bromide (Br): ΔH -3.2 kcal/mol
  broken: C-Br in ClC1CCCC(Br)O1 68.7, N-H in ammonia (N) 107.2
  formed: C-N in NC1CCCC(Cl)O1 91.9, Br-H in hydrogen bromide (Br) 87.2

NC(F)C(=O)OCO + hydrogen chloride (Cl) → NCl + O=C(CF)OCO: ΔH 36.8 kcal/mol
  broken: N-C in NC(F)C(=O)OCO 88.5, Cl-H in hydrogen chloride (Cl) 103.0
  formed: N-Cl in NCl 61.3, C-H in O=C(CF)OCO 93.4